Heats of reaction (computed, isolated molecules, 298.15 K, ±0.9 kcal/mol)

{"reaction": "COC(=O)c1cccc2ccc(CO)cc12 + C → COC=O + Cc1cccc2ccc(CO)cc12", "type": "exchange of groups with methane", "reaction_enthalpy_kcal_per_mol": 7.3, "delta_g_kcal_per_mol": 5.0}
{"reaction": "COC(=O)c1cccc2ccc(CO)cc12 + O[N+](=O)[O-] → COC(=O)c1cc([N+](=O)[O-])cc2ccc(CO)cc12 + O", "type": "nitration of the aromatic ring with nitric acid", "reaction_enthalpy_kcal_per_mol": -29.9, "delta_g_kcal_per_mol": -28.5}
{"reaction": "COC(=O)c1cccc2ccc(Cl)cc12 + O[N+](=O)[O-] → COC(=O)c1c([N+](=O)[O-])ccc2ccc(Cl)cc12 + O", "type": "nitration of the aromatic ring with nitric acid", "reaction_enthalpy_kcal_per_mol": -25.1, "delta_g_kcal_per_mol": -23.5}
{"reaction": "COC(=O)c1cccc2ccc(Cl)cc12 + ClCl → O=C(OCCl)c1cccc2ccc(Cl)cc12 + Cl", "type": "chlorination of a saturated carbon", "reaction_enthalpy_kcal_per_mol": -26.8, "delta_g_kcal_per_mol": -26.3}
{"reaction": "COC(=O)c1cccc2ccc(F)cc12 + ClCl → COC(=O)c1cccc2cc(Cl)c(F)cc12 + Cl", "type": "chlorination of the aromatic ring", "reaction_enthalpy_kcal_per_mol": -26.7, "delta_g_kcal_per_mol": -26.1}
{"reaction": "COC(=O)c1cccc2ccc(F)cc12 + O → CO + O=C(O)c1cccc2ccc(F)cc12", "type": "hydrolysis of the C(=O)-O bond", "reaction_enthalpy_kcal_per_mol": 4.9, "delta_g_kcal_per_mol": 3.6}
{"reaction": "COC(=O)c1cccc2ccc(N(C)C)cc12 + ClCl → COC(=O)c1ccc(Cl)c2ccc(N(C)C)cc12 + Cl", "type": "chlorination of the aromatic ring", "reaction_enthalpy_kcal_per_mol": -29.5, "delta_g_kcal_per_mol": -29.2}
{"reaction": "COC(=O)c1cccc2ccc(N(C)C)cc12 + C → COC=O + Cc1cccc2ccc(N(C)C)cc12", "type": "exchange of groups with methane", "reaction_enthalpy_kcal_per_mol": 7.9, "delta_g_kcal_per_mol": 5.7}
{"reaction": "COC(=O)c1cccc2ccc(N)cc12 + ClCl → COC(=O)c1cccc2ccc(N)c(Cl)c12 + Cl", "type": "chlorination of the aromatic ring", "reaction_enthalpy_kcal_per_mol": -24.2, "delta_g_kcal_per_mol": -23.4}
{"reaction": "COC(=O)c1cccc2ccc(N)cc12 + O → CO + Nc1ccc2cccc(C(=O)O)c2c1", "type": "hydrolysis of the C(=O)-O bond", "reaction_enthalpy_kcal_per_mol": 4.7, "delta_g_kcal_per_mol": 3.4}
{"reaction": "COC(=O)c1cccc2ccc(NC(C)=O)cc12 + O → CC(=O)O + COC(=O)c1cccc2ccc(N)cc12", "type": "hydrolysis of the C(=O)-N bond", "reaction_enthalpy_kcal_per_mol": 1.3, "delta_g_kcal_per_mol": -0.1}
{"reaction": "COC(=O)c1cccc2ccc(NC(C)=O)cc12 + ClCl → COC(=O)c1cccc2cc(Cl)c(NC(C)=O)cc12 + Cl", "type": "chlorination of the aromatic ring", "reaction_enthalpy_kcal_per_mol": -28.7, "delta_g_kcal_per_mol": -28.0}